Bonds broken and formed (computed, gas phase, 298.15 K, bond dissociation enthalpies in kJ/mol, ±2 kJ/mol)

C=CC(OC=CC1CC1)P(C)C + [H][H] -> C=C + CP(C)COC=CC1CC1
Broken: C-C in C=CC(OC=CC1CC1)P(C)C 395.3, H-H in [H][H] 435.4
Formed: C-H in C=C 462.1, C-H in CP(C)COC=CC1CC1 389.3
ΔH = 830.7 - 851.4 = -20.7 kJ/mol